Calculated bonds broken and formed (gas phase, 298.15 K, bond dissociation enthalpies in kJ/mol, ±1.8 kJ/mol):

COC(C)F + ammonia, N -> CC(N)F + methanol, CO; broken C-O in COC(C)F 398.7, N-H in ammonia, N 448.6; formed C-N in CC(N)F 399.3, O-H in methanol, CO 438.1; ΔH 847.3 - 837.4 = 9.9 kJ/mol

C=CC(C)=O + hydrogen peroxide, OO -> C=CC(=O)CO + water, O; broken C-H in C=CC(C)=O 405.1, O-O in hydrogen peroxide, OO 209.5; formed C-O in C=CC(=O)CO 378.4, H-O in water, O 496.4; ΔH 614.6 - 874.8 = -260.2 kJ/mol